A molecule relaxed and distorted, calculated positions (Å). Atoms in the order of the SMILES, hydrogens last

## CC(=O)BCc1ccc(F)cc1

Relaxed:
atom x y z
C1 -0.838 -2.552 -0.979
C2 -1.657 -1.385 -1.436
O3 -2.365 -1.434 -2.438
B4 -1.811 0.029 -0.768
C5 -0.881 1.222 -1.165
C6 0.159 1.064 -0.074
C7 1.357 0.387 -0.318
C8 2.294 0.194 0.690
C9 2.009 0.675 1.956
F10 2.908 0.493 2.936
C11 0.831 1.339 2.244
C12 -0.093 1.523 1.221
H13 -1.152 -2.839 0.026
H14 0.211 -2.260 -0.908
H15 -0.955 -3.389 -1.662
H16 -2.672 0.171 0.044
H17 -0.417 1.114 -2.144
H18 -1.359 2.196 -1.096
H19 1.568 0.024 -1.315
H20 3.229 -0.314 0.508
H21 0.649 1.699 3.245
H22 -1.020 2.041 1.431

1.717 eV higher:
atom x y z
C1 -0.792 -2.601 -1.013
C2 -1.724 -1.370 -1.446
O3 -2.306 -1.436 -2.428
B4 -1.805 0.097 -0.709
C5 -0.857 1.277 -1.151
C6 0.174 1.086 -0.137
C7 1.448 0.389 -0.378
C8 2.261 0.178 0.673
C9 1.970 0.656 1.954
F10 2.894 0.408 2.953
C11 0.852 1.352 2.297
C12 -0.092 1.570 1.209
H13 -1.138 -2.792 0.020
H14 0.176 -2.276 -0.908
H15 -0.910 -3.395 -1.621
H16 -2.679 0.200 -0.007
H17 -0.377 1.118 -2.149
H18 -1.414 2.253 -1.105
H19 1.459 -0.013 -1.274
H20 3.280 -0.341 0.526
H21 0.601 1.760 3.261
H22 -1.043 2.150 1.399